Distorted molecules, calculated positions (Å) and forces (kcal/mol/Å, ±0.2). Atoms in the order of the SMILES, hydrogens last

N#Cc1ccc(C2=CC(=O)C=CC2=O)cc1:

Energy above the relaxed shape: 124.9 kcal/mol

23
positions, forces
N 2.063 1.008 -5.387 111.0 43.9 -265.7
C 1.644 0.859 -4.410 -123.9 -58.2 311.2
C 1.135 0.539 -2.995 -80.1 141.1 -221.6
C 1.784 -0.202 -2.271 122.5 -149.0 249.5
C 1.448 -0.484 -0.847 -72.5 53.6 -100.7
C 0.165 0.011 -0.437 57.4 23.9 -58.4
C -0.302 -0.171 0.821 -21.7 -149.7 193.1
C -0.009 -1.522 1.502 -117.4 212.9 35.2
C -0.649 -1.696 2.888 119.9 -113.4 -33.2
O -0.291 -2.863 3.352 -51.2 83.2 -5.2
C -1.183 -0.596 3.643 -31.8 -41.6 2.4
C -1.574 0.500 3.025 69.6 -136.7 -33.2
C -1.146 0.779 1.751 60.3 12.3 -124.6
O -1.292 1.901 1.314 -13.6 31.1 -7.2
C -0.587 0.803 -1.285 12.3 36.2 -88.5
C -0.042 1.088 -2.643 -116.7 -3.0 87.4
H 2.761 -0.504 -2.409 40.7 -16.5 -28.6
H 2.136 -0.957 -0.244 25.5 -22.5 29.4
H 0.349 -2.279 0.983 41.2 -81.6 -44.5
H -1.575 -0.808 4.606 6.7 -4.3 22.2
H -1.941 1.184 3.539 -84.0 143.7 94.0
H -1.559 1.266 -0.968 27.8 -16.3 -10.3
H -0.798 1.484 -3.319 18.0 10.8 -2.8

C=C(C)[C@@H]1NC(=O)[C@@H]1OC(F)(F)F:

Energy above the relaxed shape: 32.1 kcal/mol

21
positions, forces
C 1.139 -0.626 2.061 13.4 -28.3 -14.7
C 0.857 0.157 1.036 -14.3 3.5 1.1
C 0.288 1.448 1.306 -19.0 123.0 17.5
C 1.013 -0.209 -0.390 8.0 -53.0 -8.2
N 1.474 0.798 -1.319 4.5 38.6 -21.8
C 0.294 0.980 -2.012 -37.9 -55.5 9.3
O -0.238 1.680 -2.829 28.8 6.1 10.5
C -0.298 -0.365 -1.265 45.2 107.0 26.7
O -1.482 -0.036 -0.591 -27.6 -99.7 2.1
C -2.198 -1.297 -0.315 -0.6 73.2 -107.3
F -1.512 -2.195 0.281 11.8 -10.5 31.8
F -3.286 -0.899 0.237 -16.7 -11.9 31.5
F -2.570 -1.885 -1.541 13.8 19.3 35.5
H 1.055 -0.363 3.080 -9.3 12.7 17.1
H 1.503 -1.611 1.892 10.1 -15.9 -4.0
H 0.086 1.670 2.416 8.6 -14.5 -36.4
H -0.673 1.763 0.766 30.5 -21.9 13.2
H 1.020 2.313 0.986 -26.0 -35.0 11.7
H 1.596 -1.146 -0.438 1.4 8.9 -1.7
H 2.307 1.395 -1.350 -11.8 -11.4 6.5
H -0.253 -1.193 -1.891 -13.1 -35.0 -20.5

CC#Cc1ncccc1[S@@](C)=O:

Energy above the relaxed shape: 42.6 kcal/mol

21
positions, forces
C 0.225 -0.193 3.842 40.9 -111.3 -28.3
C -0.111 -0.474 2.380 67.2 37.5 231.3
C -0.398 -0.502 1.278 -47.4 -13.2 -147.6
C -0.777 -0.547 -0.057 -53.0 -100.5 -19.3
N -1.543 -1.632 -0.509 -0.1 12.8 0.5
C -1.911 -1.699 -1.817 97.9 122.5 73.2
C -1.496 -0.712 -2.729 -6.1 -14.6 -6.8
C -0.682 0.321 -2.278 -11.5 5.5 -50.9
C -0.343 0.314 -0.949 39.4 98.0 -42.2
S 0.574 1.811 -0.415 27.0 43.1 -51.9
C 2.154 0.950 -0.267 21.3 46.3 34.0
O 0.809 2.752 -1.649 -20.7 -46.9 51.8
H 0.499 -1.264 4.330 -23.8 52.8 -21.5
H 1.124 0.339 4.083 8.6 15.6 -17.0
H -0.573 0.221 4.340 -42.1 18.3 23.7
H -2.458 -2.471 -2.036 -69.5 -95.9 -33.4
H -1.823 -0.843 -3.761 5.6 9.8 4.7
H -0.345 1.151 -2.977 -7.0 -25.6 27.8
H 2.999 1.680 0.025 -37.9 -19.8 -6.6
H 2.389 0.622 -1.251 1.7 -21.2 -12.3
H 1.985 0.261 0.557 9.8 -13.4 -9.4

CC(=O)OCC(=O)OC(=O)Cc1ccncc1:

Energy above the relaxed shape: 215.7 kcal/mol

28
positions, forces
C 0.239 -1.275 4.579 -110.1 10.4 -44.0
C 0.521 -1.428 3.093 75.3 -200.3 42.1
O 0.756 -2.633 2.683 -37.6 94.8 9.2
O 0.939 -0.411 2.444 -2.1 78.9 -4.4
C 1.431 -0.598 1.184 -103.3 -34.7 -54.7
C -0.020 -1.009 0.168 102.3 -18.6 28.8
O -1.109 -1.136 0.587 0.4 3.9 -8.8
O 0.536 -1.521 -1.107 39.0 19.1 122.6
C -0.251 -1.632 -2.107 6.6 -72.3 -101.3
O -0.033 -2.521 -2.937 -18.2 39.8 31.2
C -1.208 -0.578 -2.143 -153.9 24.4 -121.2
C -0.726 0.870 -2.103 -81.9 -53.1 169.0
C 0.374 1.395 -2.687 -134.6 -533.4 -171.9
C 0.681 2.464 -2.596 203.1 582.0 87.1
N 0.331 3.299 -1.503 -12.9 53.1 23.4
C -0.630 3.017 -0.674 10.6 -181.6 -100.3
C -1.179 1.511 -0.936 -16.4 94.9 -14.3
H 0.099 -2.228 5.193 17.7 31.2 -31.8
H -0.960 -0.930 4.321 65.4 -4.3 40.7
H 0.857 -0.491 4.985 -7.3 5.2 9.2
H 1.843 0.239 0.752 13.4 52.6 -8.8
H 2.094 -1.388 1.098 20.4 -42.5 -2.0
H -2.157 -0.886 -1.482 54.2 29.2 -25.8
H -1.863 -0.670 -3.377 48.1 0.3 78.6
H 0.559 0.762 -3.603 22.5 17.0 18.7
H 1.462 3.096 -3.125 -24.1 -35.8 -0.2
H -1.038 3.311 0.219 -1.1 53.2 42.2
H -2.120 1.308 -0.369 24.6 -13.7 -13.1

C=C[C@@H](OC#N)N(C)C:

Energy above the relaxed shape: 6.7 kcal/mol

19
positions, forces
C 2.350 -0.485 -1.001 -47.8 -10.2 14.6
C 1.244 0.284 -1.081 44.4 -19.7 6.5
C -0.086 -0.070 -0.589 -54.7 -14.6 -27.9
O -0.049 -1.458 0.050 4.1 12.4 12.4
C -0.210 -2.427 -0.762 8.4 49.7 39.8
N -0.358 -3.312 -1.457 -10.0 -58.7 -47.6
N -0.675 0.850 0.285 17.3 -1.6 -12.6
C 0.130 1.135 1.462 -11.4 17.8 6.5
C -2.081 0.633 0.543 28.7 -7.1 64.9
H 3.282 -0.178 -1.375 21.3 10.1 -10.1
H 2.282 -1.475 -0.540 3.4 8.7 -4.8
H 1.315 1.255 -1.503 -1.3 17.0 -9.4
H -0.814 -0.236 -1.458 22.8 7.1 22.6
H 1.140 1.399 1.152 -2.0 -2.4 3.6
H -0.311 1.979 2.010 2.9 0.1 -8.8
H 0.140 0.332 2.189 4.1 -12.8 0.1
H -2.444 1.500 1.084 -6.2 3.4 -4.0
H -2.638 0.437 -0.307 -20.1 -2.9 -41.8
H -2.193 -0.227 1.229 -4.1 3.5 -4.3

C[Si](C)(C)/C=C/[C@@H](C=O)c1ccncc1:

Energy above the relaxed shape: 5.6 kcal/mol

32
positions, forces
C -0.914 -4.024 -0.428 -0.2 0.0 0.8
Si 0.284 -2.599 -0.554 1.6 0.9 0.0
C 0.404 -2.004 -2.320 -0.4 0.1 0.3
C 1.962 -3.137 0.064 0.3 0.3 -0.7
C -0.319 -1.198 0.524 1.5 1.2 1.7
C -0.635 0.017 0.058 -17.6 8.3 2.6
C -1.218 1.187 0.877 136.0 -10.9 9.0
C -0.815 0.963 2.351 -20.2 2.5 -11.0
O -1.646 0.812 3.209 2.3 -1.3 6.7
C -0.504 2.486 0.455 -21.3 -6.1 1.2
C -1.246 3.661 0.412 2.2 4.1 -0.9
C -0.616 4.846 0.049 -0.8 -0.3 0.6
N 0.680 4.934 -0.259 -0.5 1.3 -0.3
C 1.386 3.803 -0.208 -0.5 -0.8 0.8
C 0.849 2.568 0.136 -1.3 -5.3 1.7
H -1.021 -4.356 0.606 0.0 0.1 -0.3
H -1.903 -3.742 -0.792 -0.2 0.1 -0.1
H -0.569 -4.876 -1.016 0.2 0.0 -0.2
H 1.091 -1.162 -2.414 0.1 0.0 0.0
H 0.773 -2.804 -2.962 0.1 -0.3 -0.2
H -0.568 -1.692 -2.705 0.2 -0.1 0.1
H 1.909 -3.467 1.102 0.0 -0.2 0.5
H 2.352 -3.966 -0.529 0.1 -0.1 0.0
H 2.682 -2.319 0.011 -0.3 -0.4 -0.1
H -0.424 -1.376 1.594 -1.6 -0.5 -0.4
H -0.546 0.229 -1.004 1.0 -0.1 -0.1
H -2.217 1.259 0.797 -79.7 6.7 -5.7
H 0.265 0.957 2.591 -1.6 0.6 -5.3
H -2.300 3.659 0.656 0.4 0.1 -0.3
H -1.179 5.770 0.004 0.2 0.1 -0.1
H 2.436 3.887 -0.459 -0.1 -0.2 0.0
H 1.476 1.687 0.147 0.1 0.0 -0.4